Calculated conformers (isolated molecules, atoms numbered as in the SMILES, hydrogens last, ±0.4 kJ/mol):

**O=C(O)C[C@@H]1C=C[C@@H](CCO)C=C1**

| conformer | shape | relative energy (kJ/mol) |
| --- | --- | --- |
| 1 | O1-C2-O3-H14 -1°; O1-C2-C4-C5 -12°; C2-C4-C5-C6 -67°; C7-C8-C9-C10 61°; C8-C9-C10-O11 71° | 0.0 |
| 2 | O1-C2-O3-H14 -1°; O1-C2-C4-C5 -14°; C2-C4-C5-C6 -67°; C7-C8-C9-C10 -61°; C8-C9-C10-O11 -58° | 3.4 |
| 3 | O1-C2-O3-H14 -1°; O1-C2-C4-C5 -14°; C2-C4-C5-C6 -67°; C7-C8-C9-C10 -175°; C8-C9-C10-O11 57° | 3.5 |
| 4 | O1-C2-O3-H14 -1°; O1-C2-C4-C5 -12°; C2-C4-C5-C6 -67°; C7-C8-C9-C10 63°; C8-C9-C10-O11 178° | 5.2 |
| 5 | O1-C2-O3-H14 0°; O1-C2-C4-C5 12°; C2-C4-C5-C6 -169°; C7-C8-C9-C10 -170°; C8-C9-C10-O11 174° | 7.0 |

**O=C(O)C[C@@H]1C=C[C@H](OC(F)(F)F)C=C1**

| conformer | shape | relative energy (kJ/mol) |
| --- | --- | --- |
| 1 | O1-C2-O3-H16 -1°; O1-C2-C4-C5 -11°; C2-C4-C5-C6 -67°; C7-C8-O9-C10 128°; C8-O9-C10-F11 178° | 0.0 |
| 2 | O1-C2-O3-H16 1°; O1-C2-C4-C5 11°; C2-C4-C5-C6 -168°; C7-C8-O9-C10 121°; C8-O9-C10-F11 -60° | 0.1 |
| 3 | O1-C2-O3-H16 0°; O1-C2-C4-C5 -126°; C2-C4-C5-C6 -176°; C7-C8-O9-C10 123°; C8-O9-C10-F11 59° | 5.6 |
| 4 | O1-C2-O3-H16 0°; O1-C2-C4-C5 10°; C2-C4-C5-C6 -168°; C7-C8-O9-C10 -82°; C8-O9-C10-F11 166° | 6.7 |
| 5 | O1-C2-O3-H16 3°; O1-C2-C4-C5 -90°; C2-C4-C5-C6 59°; C7-C8-O9-C10 111°; C8-O9-C10-F11 63° | 8.1 |

**O=C(O)C[C@@H]1C=C[C@H]([N+](=O)[O-])C=C1**

| conformer | shape | relative energy (kJ/mol) |
| --- | --- | --- |
| 1 | O1-C2-O3-H14 0°; O1-C2-C4-C5 -6°; C2-C4-C5-C6 -67°; C7-C8-N9-O10 118° | 0.0 |
| 2 | O1-C2-O3-H14 -7°; O1-C2-C4-C5 87°; C2-C4-C5-C6 66°; C7-C8-N9-O10 -23° | 6.7 |
| 3 | O1-C2-O3-H14 7°; O1-C2-C4-C5 -89°; C2-C4-C5-C6 59°; C7-C8-N9-O10 -96° | 6.8 |
| 4 | O1-C2-O3-H14 1°; O1-C2-C4-C5 119°; C2-C4-C5-C6 -62°; C7-C8-N9-O10 -77° | 7.6 |

**O=C(O)C[C@@H]1C=C[C@H](c2ccc(F)cc2)C=C1**

| conformer | shape | relative energy (kJ/mol) |
| --- | --- | --- |
| 1 | O1-C2-O3-H18 -1°; O1-C2-C4-C5 -14°; C2-C4-C5-C6 -67°; C7-C8-C9-C10 118° | 0.0 |
| 2 | O1-C2-O3-H18 2°; O1-C2-C4-C5 -78°; C2-C4-C5-C6 67°; C7-C8-C9-C10 -46° | 1.9 |
| 3 | O1-C2-O3-H18 0°; O1-C2-C4-C5 125°; C2-C4-C5-C6 -57°; C7-C8-C9-C10 121° | 3.8 |
| 4 | O1-C2-O3-H18 0°; O1-C2-C4-C5 0°; C2-C4-C5-C6 64°; C7-C8-C9-C10 -62° | 4.7 |